**Calculated reaction thermochemistry (isolated molecules, 298.15 K, from a machine-learned potential, ±0.02 eV)**

reaction: type; heat of reaction (eV); Gibbs energy of reaction (eV)
CC#CCC(=N)OC + ClCl = COC(=N)CC#CCCl + Cl: chlorination of a saturated carbon; -1.030; -0.989
CC#CCC(=N)OC + C = C#CC + CCC(=N)OC: exchange of groups with methane; 0.281; 0.262
CC#CCC(=N)OCC + C = CC + CC#CCC(=N)OC: exchange of groups with methane; 0.243; 0.203
CC#CCC(=N)OCC + [H][H] = CC=CCC(=N)OCC: hydrogenation of the C#C bond to C=C; -1.674; -1.258
CC#CCOC(C)=N + C = CC + CC#CCOC=N: exchange of groups with methane; 0.378; 0.357
CC#CCOC(C)=N + [H][H] = CC#CCOC(C)N: hydrogenation of the C=N bond; -0.565; -0.174
CC(=N)OCB(O)O + ClCl = N=C(CCl)OCB(O)O + Cl: chlorination of a saturated carbon; -1.014; -1.002
CC(=N)OCB(O)O + [H][H] = CC(N)OCB(O)O: hydrogenation of the C=N bond; -0.556; -0.198